## Computed vibrations (isolated molecules, harmonic)

### CC(=O)C[C@@H](O)[C@H](O)C=O, C6H10O4

Harmonic vibrations (cm^-1): 33, 59, 86, 105, 135, 169, 228, 266, 290, 334, 360, 423, 469, 505, 540, 604, 674, 727, 819, 861, 879, 934, 969, 1012, 1038, 1090, 1125, 1163, 1190, 1222, 1251, 1294, 1344, 1350, 1387, 1398, 1414, 1425, 1450, 1458, 1475, 1486, 1767, 1773, 2991, 3029, 3041, 3047, 3081, 3094, 3117, 3166, 3702, 3785
Zero-point energy: 4.379 eV
Entropy at 298.15 K (vibrations below 60 cm^-1 counted as 60): 438.5 J/(mol K)
Rotational constants (GHz): 2.587, 0.721, 0.677

### C=C(N)[C@@]1(O[C@@H](S)[P@@](C)c2nnc(Cl)o2)CN1, C8H12ClN4O2PS

Harmonic vibrations (cm^-1): 34, 40, 46, 52, 72, 94, 133, 150, 163, 185, 193, 199, 234, 243, 254, 267, 304, 330, 338, 389, 403, 413, 433, 453, 500, 557, 559, 626, 665, 679, 680, 708, 720, 741, 748, 797, 824, 887, 898, 915, 921, 940, 973, 973, 982, 987, 1023, 1039, 1049, 1071, 1123, 1154, 1158, 1200, 1260, 1270, 1298, 1323, 1328, 1350, 1430, 1464, 1466, 1469, 1505, 1519, 1543, 1659, 1707, 2699, 3049, 3058, 3136, 3136, 3159, 3164, 3241, 3255, 3531, 3549, 3649
Zero-point energy: 5.687 eV
Entropy at 298.15 K (vibrations below 60 cm^-1 counted as 60): 580.0 J/(mol K)
Rotational constants (GHz): 0.505, 0.274, 0.212

### CO[C@@]1(CO)CCCNC[C@@H]1NNC(F)(F)F, C9H18F3N3O2

Harmonic vibrations (cm^-1): 33, 48, 59, 69, 130, 149, 154, 170, 182, 215, 233, 258, 281, 289, 312, 342, 350, 382, 394, 432, 464, 469, 481, 530, 558, 579, 599, 604, 623, 695, 759, 772, 791, 823, 853, 902, 905, 955, 962, 986, 990, 1034, 1064, 1074, 1094, 1117, 1138, 1150, 1161, 1180, 1183, 1188, 1194, 1214, 1220, 1236, 1245, 1268, 1274, 1307, 1336, 1344, 1360, 1374, 1386, 1390, 1402, 1414, 1439, 1450, 1472, 1482, 1484, 1492, 1493, 1503, 1505, 1509, 1511, 1530, 1556, 2926, 2964, 3017, 3019, 3021, 3029, 3042, 3076, 3083, 3087, 3090, 3096, 3115, 3140, 3471, 3506, 3547, 3761
Zero-point energy: 8.031 eV
Entropy at 298.15 K (vibrations below 60 cm^-1 counted as 60): 542.9 J/(mol K)
Rotational constants (GHz): 0.654, 0.308, 0.243